Computed isomers of C5H9F3N2O2 (isolated molecules, 298.15 K, ±0.02 eV):

| isomer | ΔH relative to the lowest isomer listed (eV) |
| --- | --- |
| NC[C@H](COC(F)(F)F)C(N)=O | 0.000 |
| COCNC(=O)NCC(F)(F)F | 0.314 |
| NCCNC(=O)COC(F)(F)F | 0.328 |
| CO/C(COC(F)(F)F)=N/CN | 1.464 |